## (CdS)5 clusters by shape (from a machine-learned potential, ±0.017 eV), computed

| shape | neighbours per atom | length × width × height (Å) | energy above the lowest (eV) |
| --- | --- | --- | --- |
| flat ring | 2.0 | 7.5 × 7.1 × 0.0 | 0.06 |
| puckered ring | 2.0 | 6.7 × 6.6 × 2.0 | 0.00 |

Lowest (Å):
atom,x,y,z
Cd,-0.455,0.454,2.301
S,-0.088,-1.785,2.779
Cd,-0.104,-1.655,5.097
S,-0.061,-1.743,7.416
Cd,-0.400,0.506,7.866
S,-0.865,2.660,1.701
Cd,0.462,3.610,3.351
S,1.767,4.561,5.019
Cd,0.514,3.635,6.740
S,-0.776,2.725,8.440


## (CsF)16 clusters by shape (from a machine-learned potential, ±0.4 kcal/mol)

| shape | neighbours per atom | length × width × height (Å) | energy above the lowest of the shapes tried (kcal/mol) |
| --- | --- | --- | --- |
| stack of 4 rings of 8 atoms | 3.5 | 8.7 × 7.1 × 7.0 | 30.3 |
| block of 2 × 4 × 4 atoms | 4.0 | 8.8 × 8.8 × 3.1 | 0.0 |
| hollow cage | 3.0 | 9.5 × 8.7 × 8.7 | 49.8 |

Lowest (Å):
Cs 0.066 0.340 0.357
F 0.242 0.332 3.122
Cs -0.007 0.209 6.009
F 0.343 0.460 8.755
F 0.225 3.108 0.336
Cs -0.021 3.189 3.195
F 0.160 3.094 6.115
Cs -0.006 3.206 8.998
Cs -0.018 5.999 0.233
F 0.182 6.110 3.113
Cs -0.008 6.019 6.030
F 0.255 6.096 8.888
F 0.324 8.746 0.468
Cs 0.002 8.994 3.217
F 0.248 8.876 6.105
Cs 0.091 8.863 8.872
F 2.725 0.456 0.461
Cs 3.077 0.219 3.208
F 2.827 0.329 6.097
Cs 3.002 0.349 8.864
Cs 3.058 3.204 0.213
F 2.886 3.100 3.096
Cs 3.064 3.187 6.017
F 2.829 3.114 8.875
F 2.817 6.093 0.333
Cs 3.090 6.019 3.189
F 2.899 6.106 6.111
Cs 3.089 6.000 8.995
Cs 2.982 8.859 0.340
F 2.834 8.876 3.108
Cs 3.082 8.985 6.001
F 2.749 8.748 8.749


## (LiI)4 clusters by shape (machine-learned potential, ±1.7 kJ/mol)

shape	neighbours per atom	length × width × height (Å)	energy above the lowest (kJ/mol)
cube	3.0	4.1 × 4.1 × 3.1	0
flat ring	2.0	5.7 × 5.7 × 0.0	88
flat sheet	2.5	7.5 × 3.7 × 0.0	74

Lowest (Å):
8
Li4I4
I      -1.981      0.302      1.265
Li     -0.289      0.669     -0.800
Li     -0.175     -1.705      1.268
I       1.789     -0.919      2.936
I       1.638      2.318      0.112
Li      2.467     -0.227      0.419
I       0.907     -1.712     -1.202
Li      0.350      1.249      2.227


## NaI clusters by size (errors not measured)

| units | neighbours per atom | mean bond (Å) | binding energy per unit, from single units (eV) |
| --- | --- | --- | --- |
| 2 | 2.0 | 2.90 | 0.90 |
| 3 | 2.0 | 2.88 | 1.07 |
| 4 | 3.0 | 3.01 | 1.35 |
| 5 | 3.0 | 3.02 | 1.33 |
| 6 | 3.3 | 3.05 | 1.45 |
| 8 | 3.5 | 3.06 | 1.50 |